Isomers, calculated (isolated molecules, 298.15 K)

C8H14ClNO (±0.9 kJ/mol)

| isomer | ΔH relative to the lowest isomer listed (kJ/mol) |
| --- | --- |
| CC(=O)N[C@H]1CCCC[C@H]1Cl | 0 |
| CC(=O)N[C@H]1CCCC[C@@H]1Cl | 5 |

C6H12N2 (±0.8 kJ/mol)

| isomer | ΔH relative to the lowest isomer listed (kJ/mol) |
| --- | --- |
| C1C[C@H]2CN[C@H]2CN1 | 0 |
| C1C[C@H]2CN[C@@H]2CN1 | 33 |

C6H11N3O2Si (±2 kJ/mol)

| isomer | ΔH relative to the lowest isomer listed (kJ/mol) |
| --- | --- |
| C[Si](C)(C)n1nncc1C(=O)O | 0 |
| C[Si](C)(C)O/N=C\c1conn1 | 259 |
| C[Si](C)(C)c1cc([N+](=O)[O-])n[nH]1 | 344 |
| C[Si](C)(C)c1nnoc1/C=N/O | 351 |

C15H23N5O3S (±1.4 kJ/mol)

| isomer | ΔH relative to the lowest isomer listed (kJ/mol) |
| --- | --- |
| CNCC(=O)c1cnnnc1[C@H](S)NC[C@@H]1CCC[C@H]1C(=O)OC | 0 |
| CNCC(=O)c1cnnnc1[C@H](S)NC[C@H]1CCC[C@H]1C(=O)OC | 3 |
| CNCC(=O)c1cnnnc1[C@H](S)NC[C@H]1CCC[C@@H]1C(=O)OC | 4 |
| CNCC(=O)c1cnnnc1[C@H](S)NC[C@@H]1CCC[C@@H]1C(=O)OC | 10 |

C15H18N4O3S (±1.4 kJ/mol)

| isomer | ΔH relative to the lowest isomer listed (kJ/mol) |
| --- | --- |
| C#C[C@H]1C[C@H]2C[C@H]3CSC[C@H](NC(=O)Oc4nnon4)[C@@H]3[C@H]2C1 | 0 |
| C#C[C@H]1C[C@H]2C[C@H]3CSC[C@@H](NC(=O)Oc4nnon4)[C@H]3[C@@H]2C1 | 53 |
| C#C[C@H]1C[C@@H]2C[C@H]3CSC[C@@H](NC(=O)Oc4nnon4)[C@H]3[C@H]2C1 | 70 |
| C#C[C@H]1C[C@H]2C[C@H]3CSC[C@@H](NC(=O)Oc4nnon4)[C@@H]3[C@@H]2C1 | 70 |

C11H17N (±2 kJ/mol)

| isomer | ΔH relative to the lowest isomer listed (kJ/mol) |
| --- | --- |
| Cc1cccc(NCC(C)C)c1 | 0 |
| CCCNc1cccc(CC)c1 | 8 |

C13H17N3O5S (±4 kJ/mol)

| isomer | ΔH relative to the lowest isomer listed (kJ/mol) |
| --- | --- |
| Cc1cc(C(=O)O)c(CNC(=O)N2CCC2)c(S(N)(=O)=O)c1 | 0 |
| COC(=O)[C@H]1SN[C@@H]2CC[C@H](C(=O)O)N(C#CNC(C)=O)[C@@H]21 | 173 |
| CO[C@]1(C(=O)Oc2ncccn2)CCSC[C@](C)([N+](=O)[O-])C1 | 322 |
| C#Cc1c(S(=O)(=O)NC2(C=O)CCNCC2)noc1CCO | 457 |

C17H23NO (±1.2 kJ/mol)

| isomer | ΔH relative to the lowest isomer listed (kJ/mol) |
| --- | --- |
| O/N=C/[C@H](c1ccc2c(c1)CCCC2)C1CCCC1 | 0 |
| O/N=C\[C@H](c1ccc2c(c1)CCCC2)C1CCCC1 | 2 |